Bonds broken and formed (computed, gas phase, 298.15 K, bond dissociation enthalpies in kJ/mol, ±3 kJ/mol)

CC(C)(C)C1CC([N+](=O)[O-])CCC1=O + ammonia (N) -> N[N+](=O)[O-] + CC(C)(C)C1CCCCC1=O
Broken: N-C in CC(C)(C)C1CC([N+](=O)[O-])CCC1=O 259.5, N-H in ammonia (N) 448.6
Formed: N-N in N[N+](=O)[O-] 215.4, C-H in CC(C)(C)C1CCCCC1=O 415.5
ΔH = 708.1 - 630.9 = 77.2 kJ/mol